Computed positions (Å) and forces (eV/Å, ±0.009), one bond to hydrogen stretched or pressed. Atoms in the order of the SMILES, hydrogens last

| molecule | bond | relaxed length (Å) | length (Å) | force on H, away from its neighbour (eV/Å) | energy above the relaxed shape (eV) |
| --- | --- | --- | --- | --- | --- |
| CC(=O)O[C@@H]1C=C[C@H](OC(C)=O)C=C1 | C7–H20 | 1.09 | 1.01 | 3.89 | 0.16 |

**CC(=O)O[C@@H]1C=C[C@H](OC(C)=O)C=C1**

C1: at (-1.86, -2.03, -3.78); force (-0.01, 0.01, -0.02)
C2: at (-0.97, -0.90, -3.37); force (0.01, -0.01, 0.01)
O3: at (-0.72, 0.08, -4.03); force (0.00, 0.01, -0.01)
O4: at (-0.46, -1.11, -2.14); force (0.00, -0.01, -0.01)
C5: at (0.42, -0.07, -1.64); force (-0.01, -0.01, -0.01)
C6: at (1.28, -0.72, -0.60); force (-0.06, 0.06, -0.05)
C7: at (1.45, -0.21, 0.61); force (-2.26, 1.67, -2.46)
C8: at (0.79, 1.05, 1.07); force (-0.05, 0.03, -0.07)
O9: at (0.08, 0.81, 2.32); force (0.01, 0.00, 0.01)
C10: at (0.84, 0.80, 3.43); force (-0.05, -0.01, -0.02)
C11: at (0.01, 0.55, 4.64); force (-0.01, 0.01, 0.03)
O12: at (2.04, 0.97, 3.42); force (0.05, 0.00, -0.01)
C13: at (-0.22, 1.57, 0.11); force (0.00, 0.01, 0.00)
C14: at (-0.38, 1.07, -1.12); force (0.02, 0.00, 0.03)
H15: at (-2.18, -1.88, -4.80); force (0.01, -0.01, 0.02)
H16: at (-2.72, -2.07, -3.12); force (0.00, -0.01, 0.00)
H17: at (-1.33, -2.98, -3.68); force (-0.01, 0.00, 0.00)
H18: at (1.03, 0.26, -2.48); force (0.01, 0.00, -0.01)
H19: at (1.78, -1.63, -0.90); force (0.00, -0.01, 0.01)
H20: at (2.06, -0.66, 1.27); force (2.36, -1.74, 2.56)
H21: at (1.55, 1.80, 1.28); force (0.00, 0.00, 0.01)
H22: at (-0.42, -0.45, 4.58); force (0.00, -0.01, 0.00)
H23: at (-0.82, 1.25, 4.69); force (0.01, 0.00, 0.00)
H24: at (0.62, 0.63, 5.53); force (-0.01, 0.00, -0.01)
H25: at (-0.82, 2.40, 0.45); force (-0.01, 0.01, 0.00)
H26: at (-1.11, 1.50, -1.79); force (-0.01, 0.00, -0.01)